# Computed tautomeric equilibria (isolated molecules, 298.15 K, machine-learned potential, ±3 kJ/mol)

tautomer A	tautomer B	ΔH (A to B) (kJ/mol)	ΔG (A to B) (kJ/mol)
COc1ccc(CNOC(C)=O)cc1	C=C(O)ONCc1ccc(OC)cc1	107	108
O=C(Oc1ncsn1)C1CCC(S(=O)(=O)NC2CCCS2)CC1	O=S(=O)(NC1CCCS1)C1CCC(=C(O)Oc2ncsn2)CC1	83	86